**Computed conformers (gas phase, atoms numbered as in the SMILES, hydrogens last, from a machine-learned potential, ±0.004 eV)**

O=C(O)[C@@H]1COC(=O)[C@H]1F

conformer: shape | ΔE (eV)
- 1: O1-C2-O3-H11 1°; O1-C2-C4-C5 67° | 0.000
- 2: O1-C2-O3-H11 0°; O1-C2-C4-C5 109° | 0.040
- 3: O1-C2-O3-H11 0°; O1-C2-C4-C5 -8° | 0.043
- 4: O1-C2-O3-H11 1°; O1-C2-C4-C5 -76° | 0.075

O=C1OC[C@H](C(=O)O)[C@@H]1S

- 1: C4-C5-C6-O7 -6°; C5-C6-O8-H14 178°; C5-C9-S10-H16 -165° | 0.000
- 2: C4-C5-C6-O7 -146°; C5-C6-O8-H14 178°; C5-C9-S10-H16 -143° | 0.031
- 3: C4-C5-C6-O7 -81°; C5-C6-O8-H14 -177°; C5-C9-S10-H16 -73° | 0.050
- 4: C4-C5-C6-O7 132°; C5-C6-O8-H14 -177°; C5-C9-S10-H16 -140° | 0.054
- 5: C4-C5-C6-O7 -173°; C5-C6-O8-H14 179°; C5-C9-S10-H16 -79° | 0.079

O=C1OC[C@H](C(F)(F)F)[C@H]1C1CCC1

- 1: C4-C5-C6-F7 62°; C5-C10-C11-C12 175° | 0.000
- 2: C4-C5-C6-F7 -58°; C5-C10-C11-C12 -177° | 0.004
- 3: C4-C5-C6-F7 -58°; C5-C10-C11-C12 -174° | 0.023
- 4: C4-C5-C6-F7 57°; C5-C10-C11-C12 72° | 0.049
- 5: C4-C5-C6-F7 62°; C5-C10-C11-C12 48° | 0.080

O=C1OC[C@H](C(F)(F)F)[C@@H]1C1CCC1

- 1: C4-C5-C6-F7 -174°; C5-C10-C11-C12 -177° | 0.000
- 2: C4-C5-C6-F7 58°; C5-C10-C11-C12 172° | 0.001
- 3: C4-C5-C6-F7 177°; C5-C10-C11-C12 -83° | 0.030
- 4: C4-C5-C6-F7 -61°; C5-C10-C11-C12 166° | 0.037
- 5: C4-C5-C6-F7 176°; C5-C10-C11-C12 -176° | 0.077

O=C1OC[C@H](C(F)(F)F)[C@H]1Oc1ccccc1

- 1: C4-C5-C6-F7 60°; C5-C10-O11-C12 -150°; C10-O11-C12-C13 151° | 0.000
- 2: C4-C5-C6-F7 61°; C5-C10-O11-C12 -161°; C10-O11-C12-C13 163° | 0.011
- 3: C4-C5-C6-F7 -179°; C5-C10-O11-C12 -79°; C10-O11-C12-C13 -2° | 0.026

O=C1OC[C@H](C(F)(F)F)[C@@H]1Oc1ccccc1

- 1: C4-C5-C6-F7 74°; C5-C10-O11-C12 159°; C10-O11-C12-C13 -159° | 0.000
- 2: C4-C5-C6-F7 174°; C5-C10-O11-C12 149°; C10-O11-C12-C13 28° | 0.042
- 3: C4-C5-C6-F7 -61°; C5-C10-O11-C12 85°; C10-O11-C12-C13 174° | 0.045